Bond strengths of CS(=O)(=O)C12CCCC1CCC2, computed (gas phase, 298.15 K, machine-learned potential, ±2 kJ/mol)

bond: radicals formed | bond dissociation enthalpy (kJ/mol)
C-S: methyl radical ([CH3]) + O=[S](=O)C12CCCC1CCC2 | 296.8
C-S: C[S](=O)=O + C1C[C]2CCCC2C1 | 310.1
C-H: [CH2]S(=O)(=O)C12CCCC1CCC2 + hydrogen atom ([H]) | 436.9
C-H: CS(=O)(=O)C12[CH]CCC1CCC2 + hydrogen atom ([H]) | 407.7
C-H: CS(=O)(=O)C12C[CH]CC1CCC2 + hydrogen atom ([H]) | 416.2
C-H: CS(=O)(=O)C12CC[CH]C1CCC2 + hydrogen atom ([H]) | 412.5
C-H: CS(=O)(=O)C12CCC[C]1CCC2 + hydrogen atom ([H]) | 415.5